Bonds broken and formed, calculated (isolated molecules, 298.15 K, bond dissociation enthalpies in kJ/mol, machine-learned potential, ±2 kJ/mol):

OC(S)Cc1ccccc1 + C (methane) -> CCc1ccccc1 (ethylbenzene) + OCS; broken C-C in OC(S)Cc1ccccc1 305.4, C-H in C (methane) 438.0; formed C-C in CCc1ccccc1 (ethylbenzene) 324.2, C-H in OCS 388.5; ΔH 743.4 - 712.7 = 30.7 kJ/mol